# Geometry (calculated, isolated molecules, Å, at the energy minimum)

## O=Cc1cc([N+](=O)[O-])on1, C4H2N2O4

Rotational constants (GHz): 3.815, 0.803, 0.664

12
O=Cc1cc([N+](=O)[O-])on1
C 0.5815 0.0064 -0.3349
N -0.5577 -2.0036 -1.3780
O -1.4587 -0.6270 0.3255
H 0.0985 2.5283 2.0877
N -1.1329 0.4822 1.0766
C 0.0671 0.8500 0.6844
O -1.5840 -2.6547 -1.3158
C 0.6994 2.0292 1.3153
O 0.3939 -2.1970 -2.1192
C -0.4291 -0.8736 -0.4893
O 1.7993 2.4071 0.9953
H 1.5228 0.0527 -0.8476

## O=[N+]([O-])c1cc(-c2ccccc2)on1, C9H6N2O3

Rotational constants (GHz): 2.497, 0.328, 0.290

20
O=[N+]([O-])c1cc(-c2ccccc2)on1
O 3.0344 0.7024 4.1930
C 0.3543 0.5623 1.7798
H 1.3866 -1.0415 -1.7933
C 0.3456 -0.7541 -1.7852
C 1.6036 0.4538 2.4178
H -2.3982 -0.7343 -3.7736
H -3.3785 0.2801 -1.7402
C -0.4459 -0.9517 -2.9089
C 0.6096 0.0361 0.5493
N 2.5405 -0.0775 1.6803
H -1.9846 0.6350 0.2579
C -1.7859 -0.5804 -2.8969
N 1.9061 0.8728 3.7757
C -0.2062 -0.1797 -0.6384
C -2.3377 -0.0089 -1.7542
H -0.5547 0.9634 2.1833
H -0.0149 -1.3956 -3.7944
O 0.9716 1.3714 4.3901
C -1.5528 0.1911 -0.6283
O 1.9072 -0.3446 0.4862

## O=[N+]([O-])c1cc(CO)no1, C4H4N2O4

Rotational constants (GHz): 3.608, 0.763, 0.652

14
O=[N+]([O-])c1cc(CO)no1
C -0.3460 0.5830 0.3514
H 0.7602 0.9491 2.7141
H 1.5844 0.0805 -0.7204
C 0.5535 -0.1181 -0.4986
N 0.0913 -2.1985 -1.8652
O 1.2362 -2.2092 -2.2934
O -0.7924 -2.9949 -2.1243
O -1.4609 -1.0818 -0.4722
H -0.9979 2.0637 1.7121
N -1.5301 0.0186 0.3767
C -0.0825 1.7978 1.1822
H 0.1956 2.6293 0.5384
C -0.2228 -1.1213 -0.9579
O 1.0115 1.6018 2.0572

## O=[N+]([O-])c1cc(F)no1, C3HFN2O3

Rotational constants (GHz): 4.900, 1.084, 0.888

10
O=[N+]([O-])c1cc(F)no1
N 0.1769 1.0334 -1.5423
F -0.2959 -1.8828 2.2561
C -0.1542 -0.8647 1.4463
C 0.0509 0.3806 -0.2607
O 0.0925 1.1572 0.8181
H -0.1702 -1.7693 -0.6272
C -0.1048 -0.9276 0.0338
N -0.0423 0.3392 1.9346
O 0.3254 2.2405 -1.5454
O 0.1216 0.2936 -2.5133

## O=[N+]([O-])c1cc(S)no1, C3H2N2O3S

Rotational constants (GHz): 4.568, 0.761, 0.652

11
O=[N+]([O-])c1cc(S)no1
S -1.2077 -1.9916 -1.9220
N 0.5854 1.7726 1.2682
H -1.3634 0.9925 -0.8003
C -0.3458 -1.0340 -0.7500
C -0.6171 0.3231 -0.4178
O -0.1516 2.7159 1.0205
H -0.4798 -3.0922 -1.6974
O 1.5028 1.7515 2.0674
N 0.6604 -1.5218 -0.0588
C 0.3212 0.5661 0.5209
O 1.0956 -0.4822 0.7694